## Conformers (computed, gas phase, atoms numbered as in the SMILES, hydrogens last, ±0.4 kJ/mol)

### CC[C@]12CCN[C@H]1OCC2

conformer: shape | energy above the lowest (kJ/mol)
- 1: C1-C2-C3-C4 -66° | 0.00
- 2: C1-C2-C3-C4 61° | 3.42
- 3: C1-C2-C3-C4 -71° | 4.48
- 4: C1-C2-C3-C4 174° | 8.23
- 5: C1-C2-C3-C4 -64° | 17.89

### CC[C@]12CCNCCC[C@H]1[C@H](OC(=O)c1cnccn1)CS2

- 1: C1-C2-C3-C4 65°; C10-C11-O12-C13 162°; C11-O12-C13-O14 3°; O12-C13-C15-C16 179° | 0.00
- 2: C1-C2-C3-C4 -59°; C10-C11-O12-C13 162°; C11-O12-C13-O14 1°; O12-C13-C15-C16 -179° | 0.33
- 3: C1-C2-C3-C4 -61°; C10-C11-O12-C13 163°; C11-O12-C13-O14 1°; O12-C13-C15-C16 -173° | 2.99
- 4: C1-C2-C3-C4 -178°; C10-C11-O12-C13 161°; C11-O12-C13-O14 2°; O12-C13-C15-C16 -10° | 3.92
- 5: C1-C2-C3-C4 -178°; C10-C11-O12-C13 163°; C11-O12-C13-O14 1°; O12-C13-C15-C16 -175° | 5.07

### CC[C@]12CCNCCC[C@@H]1[C@H](OC(=O)c1cnccn1)CS2

- 1: C1-C2-C3-C4 -56°; C10-C11-O12-C13 164°; C11-O12-C13-O14 0°; O12-C13-C15-C16 -177° | 0.00
- 2: C1-C2-C3-C4 -56°; C10-C11-O12-C13 162°; C11-O12-C13-O14 0°; O12-C13-C15-C16 179° | 1.96
- 3: C1-C2-C3-C4 -53°; C10-C11-O12-C13 162°; C11-O12-C13-O14 1°; O12-C13-C15-C16 178° | 5.70
- 4: C1-C2-C3-C4 -57°; C10-C11-O12-C13 161°; C11-O12-C13-O14 -2°; O12-C13-C15-C16 -22° | 5.80
- 5: C1-C2-C3-C4 -53°; C10-C11-O12-C13 162°; C11-O12-C13-O14 0°; O12-C13-C15-C16 0° | 7.87

### CC[C@]12CCNCCC[C@@H]1[C@@H](OC(=O)c1cnccn1)CS2

- 1: C1-C2-C3-C4 -61°; C10-C11-O12-C13 -161°; C11-O12-C13-O14 0°; O12-C13-C15-C16 -178° | 0.00
- 2: C1-C2-C3-C4 -57°; C10-C11-O12-C13 -164°; C11-O12-C13-O14 -2°; O12-C13-C15-C16 174° | 1.22
- 3: C1-C2-C3-C4 -60°; C10-C11-O12-C13 -160°; C11-O12-C13-O14 0°; O12-C13-C15-C16 4° | 4.79
- 4: C1-C2-C3-C4 177°; C10-C11-O12-C13 -163°; C11-O12-C13-O14 -1°; O12-C13-C15-C16 -5° | 5.05
- 5: C1-C2-C3-C4 176°; C10-C11-O12-C13 -113°; C11-O12-C13-O14 0°; O12-C13-C15-C16 3° | 7.29

### CC[C@]12CCO[C@H]1[C@H](N)C[C@H]2C

- 1: C1-C2-C3-C4 50°; C7-C8-N9-H24 -175° | 0.00
- 2: C1-C2-C3-C4 176°; C7-C8-N9-H24 -175° | 0.75
- 3: C1-C2-C3-C4 51°; C7-C8-N9-H24 61° | 5.54
- 4: C1-C2-C3-C4 173°; C7-C8-N9-H24 -65° | 6.28

### CC[C@]12CCOC[C@]13CC[C@H]3N(C(F)(F)F)C2

- 1: C1-C2-C3-C4 -54°; C11-N12-C13-F14 61°; C2 on C3 equatorial; C17 on C3 axial; C9 on C8 axial; C11 on C8 equatorial | 0.00
- 2: C1-C2-C3-C4 -172°; C11-N12-C13-F14 62°; C2 on C3 equatorial; C17 on C3 axial; C9 on C8 equatorial; C11 on C8 equatorial | 12.75
- 3: C1-C2-C3-C4 56°; C11-N12-C13-F14 63° | 15.13
- 4: C1-C2-C3-C4 55°; C11-N12-C13-F14 -56° | 15.27
- 5: C1-C2-C3-C4 -179°; C11-N12-C13-F14 -176° | 26.29